Calculated effects of one substituent (gas phase, 298.15 K, from a machine-learned potential, ±0.6 kcal/mol)

**Bond dissociation enthalpy**

substituent	molecule	product	bond dissociation enthalpy (kcal/mol)
tert-butyl	CC(C)(C)CNC(=O)c1cccc(F)c1	CC(C)(C)CNC(=O)c1[c]ccc(F)c1 + [H]	111.6
isopropyl	CC(C)CNC(=O)c1cccc(F)c1	CC(C)CNC(=O)c1[c]ccc(F)c1 + [H]	111.7
dimethylamino	CN(C)CNC(=O)c1cccc(F)c1	CN(C)CNC(=O)c1[c]ccc(F)c1 + [H]	111.7
chloro	O=C(NCCl)c1cccc(F)c1	O=C(NCCl)c1[c]ccc(F)c1 + [H]	111.7
hydroxymethyl	O=C(NCCO)c1cccc(F)c1	O=C(NCCO)c1[c]ccc(F)c1 + [H]	111.7
methoxy	COCNC(=O)c1cccc(F)c1	COCNC(=O)c1[c]ccc(F)c1 + [H]	111.7
fluoro	O=C(NCF)c1cccc(F)c1	O=C(NCF)c1[c]ccc(F)c1 + [H]	111.7
methyl	CCNC(=O)c1cccc(F)c1	CCNC(=O)c1[c]ccc(F)c1 + [H]	111.7
ethyl	CCCNC(=O)c1cccc(F)c1	CCCNC(=O)c1[c]ccc(F)c1 + [H]	111.7
H	CNC(=O)c1cccc(F)c1	CNC(=O)c1[c]ccc(F)c1 + [H]	111.7
carbamoyl	NC(=O)CNC(=O)c1cccc(F)c1	NC(=O)CNC(=O)c1[c]ccc(F)c1 + [H]	111.8
trifluoromethyl	O=C(NCC(F)(F)F)c1cccc(F)c1	O=C(NCC(F)(F)F)c1[c]ccc(F)c1 + [H]	111.9
cyano	N#CCNC(=O)c1cccc(F)c1	N#CCNC(=O)c1[c]ccc(F)c1 + [H]	112.0
ethynyl	C#CCNC(=O)c1cccc(F)c1	C#CCNC(=O)c1[c]ccc(F)c1 + [H]	112.0
benzyl	O=C(NCCc1ccccc1)c1cccc(F)c1	O=C(NCCc1ccccc1)c1[c]ccc(F)c1 + [H]	112.0
acetoxy	CC(=O)OCNC(=O)c1cccc(F)c1	CC(=O)OCNC(=O)c1[c]ccc(F)c1 + [H]	112.1
nitro	O=C(NC[N+](=O)[O-])c1cccc(F)c1	O=C(NC[N+](=O)[O-])c1[c]ccc(F)c1 + [H]	112.1
methylsulfonyl	CS(=O)(=O)CNC(=O)c1cccc(F)c1	CS(=O)(=O)CNC(=O)c1[c]ccc(F)c1 + [H]	112.2
aminomethyl	NCCNC(=O)c1cccc(F)c1	NCCNC(=O)c1[c]ccc(F)c1 + [H]	112.2
methoxycarbonyl	COC(=O)CNC(=O)c1cccc(F)c1	COC(=O)CNC(=O)c1[c]ccc(F)c1 + [H]	112.2

substituent	molecule	product	bond dissociation enthalpy (kcal/mol)
fluoro	CN(C)c1cccc(OCF)c1	CN(C)c1c[c]ccc1 + [O]CF	98.5
acetoxy	CC(=O)OCOc1cccc(N(C)C)c1	CC(=O)OC[O] + CN(C)c1c[c]ccc1	99.7
chloro	CN(C)c1cccc(OCCl)c1	CN(C)c1c[c]ccc1 + [O]CCl	100.1
methoxy	COCOc1cccc(N(C)C)c1	COC[O] + CN(C)c1c[c]ccc1	100.3
amino	CN(C)c1cccc(OCN)c1	CN(C)c1c[c]ccc1 + NC[O]	101.1
dimethylamino	CN(C)COc1cccc(N(C)C)c1	CN(C)C[O] + CN(C)c1c[c]ccc1	101.2
cyclopropyl	CN(C)c1cccc(OCC2CC2)c1	CN(C)c1c[c]ccc1 + [O]CC1CC1	101.2
acetyl	CC(=O)COc1cccc(N(C)C)c1	CC(=O)C[O] + CN(C)c1c[c]ccc1	101.6
nitro	CN(C)c1cccc(OC[N+](=O)[O-])c1	CN(C)c1c[c]ccc1 + [O]C[N+](=O)[O-]	101.7
benzyl	CN(C)c1cccc(OCCc2ccccc2)c1	CN(C)c1c[c]ccc1 + [O]CCc1ccccc1	101.7
formyl	CN(C)c1cccc(OCC=O)c1	CN(C)c1c[c]ccc1 + [O]CC=O	101.8
vinyl	C=CCOc1cccc(N(C)C)c1	C=CC[O] + CN(C)c1c[c]ccc1	101.8
ethyl	CCCOc1cccc(N(C)C)c1	CCC[O] + CN(C)c1c[c]ccc1	101.8
methyl	CCOc1cccc(N(C)C)c1	CC[O] + CN(C)c1c[c]ccc1	101.8
carboxy	CN(C)c1cccc(OCC(=O)O)c1	CN(C)c1c[c]ccc1 + [O]CC(=O)O	101.9
aminomethyl	CN(C)c1cccc(OCCN)c1	CN(C)c1c[c]ccc1 + NCC[O]	101.9
hydroxymethyl	CN(C)c1cccc(OCCO)c1	CN(C)c1c[c]ccc1 + [O]CCO	102.2
methoxycarbonyl	COC(=O)COc1cccc(N(C)C)c1	COC(=O)C[O] + CN(C)c1c[c]ccc1	102.7
methylsulfonyl	CN(C)c1cccc(OCS(C)(=O)=O)c1	CN(C)c1c[c]ccc1 + CS(=O)(=O)C[O]	102.9
acetamido	CC(=O)NCOc1cccc(N(C)C)c1	CC(=O)NC[O] + CN(C)c1c[c]ccc1	103.0

**Proton affinity**

substituent	molecule	product	proton affinity (kcal/mol)
cyano	N#CC1CN(C2CC2)CCO1	N#CC1CN(C2CC2)CC[OH+]1	184.6
trifluoromethyl	FC(F)(F)C1CN(C2CC2)CCO1	FC(F)(F)C1CN(C2CC2)CC[OH+]1	187.5
bromo	BrC1CN(C2CC2)CCO1	BrC1CN(C2CC2)CC[OH+]1	191.1
methylsulfonyl	CS(=O)(=O)C1CN(C2CC2)CCO1	CS(=O)(=O)C1CN(C2CC2)CC[OH+]1	194.2
carboxy	O=C(O)C1CN(C2CC2)CCO1	O=C(O)C1CN(C2CC2)CC[OH+]1	196.4
H	C1CN(C2CC2)CCO1	C1CN(C2CC2)CC[OH+]1	196.8
formyl	O=CC1CN(C2CC2)CCO1	O=CC1CN(C2CC2)CC[OH+]1	197.2
mercapto	SC1CN(C2CC2)CCO1	SC1CN(C2CC2)CC[OH+]1	198.3
hydroxy	OC1CN(C2CC2)CCO1	OC1CN(C2CC2)CC[OH+]1	200.4
methylthio	CSC1CN(C2CC2)CCO1	CSC1CN(C2CC2)CC[OH+]1	201.2
vinyl	C=CC1CN(C2CC2)CCO1	C=CC1CN(C2CC2)CC[OH+]1	201.4
methoxy	COC1CN(C2CC2)CCO1	COC1CN(C2CC2)CC[OH+]1	202.1
isopropyl	CC(C)C1CN(C2CC2)CCO1	CC(C)C1CN(C2CC2)CC[OH+]1	202.3
tert-butyl	CC(C)(C)C1CN(C2CC2)CCO1	CC(C)(C)C1CN(C2CC2)CC[OH+]1	202.9
acetoxy	CC(=O)OC1CN(C2CC2)CCO1	CC(=O)OC1CN(C2CC2)CC[OH+]1	203.0
cyclopropyl	C1CN(C2CC2)CC(C2CC2)O1	C1CN(C2CC2)CC(C2CC2)[OH+]1	203.2
phenyl	c1ccc(C2CN(C3CC3)CCO2)cc1	c1ccc(C2CN(C3CC3)CC[OH+]2)cc1	203.3
methoxycarbonyl	COC(=O)C1CN(C2CC2)CCO1	COC(=O)C1CN(C2CC2)CC[OH+]1	203.6
hydroxymethyl	OCC1CN(C2CC2)CCO1	OCC1CN(C2CC2)CC[OH+]1	204.3
benzyl	c1ccc(CC2CN(C3CC3)CCO2)cc1	c1ccc(CC2CN(C3CC3)CC[OH+]2)cc1	206.6